## Computed conformers (isolated molecules, atoms numbered as in the SMILES, hydrogens last, ±0.4 kJ/mol)

### O=C(/C=C/c1ccco1)CCO

conformer: shape | ΔE (kJ/mol)
1: O1-C2-C3-C4 0°; C3-C4-C5-C6 180°; O1-C2-C10-C11 -5°; C2-C10-C11-O12 63°; C10-C11-O12-H22 -65°; hydrogen bond O12-H···O1 2.14 Å | 0.00
2: O1-C2-C3-C4 179°; C3-C4-C5-C6 179°; O1-C2-C10-C11 4°; C2-C10-C11-O12 -64°; C10-C11-O12-H22 67°; hydrogen bond O12-H···O1 2.14 Å | 1.82
3: O1-C2-C3-C4 -178°; C3-C4-C5-C6 1°; O1-C2-C10-C11 -3°; C2-C10-C11-O12 64°; C10-C11-O12-H22 -66°; hydrogen bond O12-H···O1 2.15 Å | 6.12
4: O1-C2-C3-C4 -1°; C3-C4-C5-C6 -1°; O1-C2-C10-C11 6°; C2-C10-C11-O12 -64°; C10-C11-O12-H22 65°; hydrogen bond O12-H···O1 2.14 Å | 6.95
5: O1-C2-C3-C4 0°; C3-C4-C5-C6 180°; O1-C2-C10-C11 0°; C2-C10-C11-O12 -180°; C10-C11-O12-H22 180° | 11.47

### O/N=C\c1ccnc(B(O)O)n1

1: H13-O1-N2-C3 180°; N2-C3-C4-C5 -2°; N7-C8-B9-O10 180°; C8-B9-O10-H17 0°; C8-B9-O11-H18 0° | 0.00
2: H13-O1-N2-C3 -180°; N2-C3-C4-C5 -1°; N7-C8-B9-O10 -180°; C8-B9-O10-H17 -180°; C8-B9-O11-H18 0°; hydrogen bond O11-H···N7 2.22 Å | 7.66
3: H13-O1-N2-C3 0°; N2-C3-C4-C5 179°; N7-C8-B9-O10 179°; C8-B9-O10-H17 180°; C8-B9-O11-H18 180°; hydrogen bond O1-H···N12 1.73 Å | 31.47
4: H13-O1-N2-C3 180°; N2-C3-C4-C5 0°; N7-C8-B9-O10 -178°; C8-B9-O10-H17 180°; C8-B9-O11-H18 -180° | 40.04

### C#CC[C@H](Cl)CCS

1: C2-C3-C4-Cl5 -174°; C3-C4-C6-C7 -176°; C4-C6-C7-S8 61°; C6-C7-S8-H17 63° | 0.00
2: C2-C3-C4-Cl5 67°; C3-C4-C6-C7 180°; C4-C6-C7-S8 58°; C6-C7-S8-H17 -80° | 2.32
3: C2-C3-C4-Cl5 -173°; C3-C4-C6-C7 -175°; C4-C6-C7-S8 179°; C6-C7-S8-H17 -63° | 2.62
4: C2-C3-C4-Cl5 -64°; C3-C4-C6-C7 178°; C4-C6-C7-S8 59°; C6-C7-S8-H17 -79° | 3.67
5: C2-C3-C4-Cl5 -173°; C3-C4-C6-C7 -175°; C4-C6-C7-S8 177°; C6-C7-S8-H17 176° | 5.82

### CC(=O)Oc1ccc2ccc(C)nc2c1

1: C1-C2-O4-C5 -179°; C2-O4-C5-C6 -62° | 0.00
2: C1-C2-O4-C5 0°; C2-O4-C5-C6 96° | 16.43

### C(=N/c1nnc[nH]1)/C1(Sc2ccn[nH]2)CCCCCC1

1: C1-N2-C3-N4 -79°; N2-C1-C8-S9 -106°; C1-C8-S9-C10 66°; C8-S9-C10-C11 97°; hydrogen bond N7-H···N13 2.20 Å | 0.00
2: C1-N2-C3-N4 57°; N2-C1-C8-S9 -103°; C1-C8-S9-C10 120°; C8-S9-C10-C11 108°; hydrogen bond N14-H···N4 1.97 Å | 0.72
3: C1-N2-C3-N4 69°; N2-C1-C8-S9 -80°; C1-C8-S9-C10 -27°; C8-S9-C10-C11 -91°; hydrogen bond N14-H···N4 2.04 Å | 1.28
4: C1-N2-C3-N4 22°; N2-C1-C8-S9 -79°; C1-C8-S9-C10 134°; C8-S9-C10-C11 102°; hydrogen bond N14-H···N4 1.99 Å | 2.17
5: C1-N2-C3-N4 -56°; N2-C1-C8-S9 -47°; C1-C8-S9-C10 143°; C8-S9-C10-C11 -85° | 10.01

### C(=N\c1nnc[nH]1)/C1(Sc2ccn[nH]2)CCCCCC1

1: C1-N2-C3-N4 -36°; N2-C1-C8-S9 -111°; C1-C8-S9-C10 62°; C8-S9-C10-C11 102°; hydrogen bond N14-H···N4 2.18 Å | 0.00
2: C1-N2-C3-N4 -43°; N2-C1-C8-S9 91°; C1-C8-S9-C10 -59°; C8-S9-C10-C11 -81° | 8.27
3: C1-N2-C3-N4 -23°; N2-C1-C8-S9 -118°; C1-C8-S9-C10 59°; C8-S9-C10-C11 -81° | 9.90
4: C1-N2-C3-N4 -21°; N2-C1-C8-S9 -116°; C1-C8-S9-C10 60°; C8-S9-C10-C11 -84° | 18.20